# Bond dissociation enthalpies, calculated (isolated molecules, 298.15 K, some bonds left out, ±2 kJ/mol)

## COC(=O)N1CC1N

bond: radicals formed | bond dissociation enthalpy (kJ/mol)
C-H: COC(=O)N1[CH]C1N + [H] | 439.2
C-O: C[O] + NC1CN1[C]=O | 420.0
C-H: COC(=O)N1C[C]1N + [H] | 419.6
N-H: COC(=O)N1CC1[NH] + [H] | 419.0
C-H: [CH2]OC(=O)N1CC1N + [H] | 415.7
C-N: COC(=O)N1[CH]C1 + [NH2] | 405.3
C-N: CO[C]=O + NC1C[N]1 | 381.9
C-O: [CH3] + NC1CN1C([O])=O | 362.0

## COC(=O)N1CC1c1ccc(OC)cc1

C-H: COC(=O)N1CC1c1[c]cc(OC)cc1 + [H] | 471.3
C-H: COC(=O)N1CC1c1c[c]c(OC)cc1 + [H] | 470.9
C-C: COC(=O)N1[CH]C1 + COc1cc[c]cc1 | 468.7
C-H: COC(=O)N1[CH]C1c1ccc(OC)cc1 + [H] | 445.7
C-O: COC(=O)N1CC1c1cc[c]cc1 + C[O] | 426.6
C-O: C[O] + COc1ccc(C2CN2[C]=O)cc1 | 419.9
C-H: [CH2]OC(=O)N1CC1c1ccc(OC)cc1 + [H] | 415.9
C-H: COC(=O)N1C[C]1c1ccc(OC)cc1 + [H] | 409.8
C-H: [CH2]Oc1ccc(C2CN2C(=O)OC)cc1 + [H] | 408.2
C-N: CO[C]=O + COc1ccc(C2C[N]2)cc1 | 376.4
C-O: [CH3] + COc1ccc(C2CN2C([O])=O)cc1 | 363.0
C-O: COC(=O)N1CC1c1ccc([O])cc1 + [CH3] | 268.3

## COC1CN1CC#N

C-C: [CH2]N1CC1OC + [C]#N | 476.9
C-H: COC1[CH]N1CC#N + [H] | 440.0
C-H: CO[C]1CN1CC#N + [H] | 430.9
C-H: [CH2]OC1CN1CC#N + [H] | 409.5
C-O: C[O] + N#CCN1[CH]C1 | 395.7
C-H: COC1CN1[CH]C#N + [H] | 361.2
C-N: COC1C[N]1 + [CH2]C#N | 303.8

## COCC1CN1[N+](=O)[O-]

C-H: COCC1[CH]N1[N+](=O)[O-] + [H] | 445.8
C-H: COC[C]1CN1[N+](=O)[O-] + [H] | 440.7
C-H: [CH2]OCC1CN1[N+](=O)[O-] + [H] | 408.3
C-C: [CH2]OC + O=[N+]([O-])N1[CH]C1 | 399.6
C-H: CO[CH]C1CN1[N+](=O)[O-] + [H] | 384.0
C-O: [CH3] + [O]CC1CN1[N+](=O)[O-] | 357.2
C-O: C[O] + [CH2]C1CN1[N+](=O)[O-] | 352.0
N-N: COCC1C[N]1 + O=[N+][O-] | 177.9

## COCN1CC1

C-H: COCN1[CH]C1 + [H] | 437.4
C-H: [CH2]OCN1CC1 + [H] | 405.0
C-H: CO[CH]N1CC1 + [H] | 394.9
C-O: C[O] + [CH2]N1CC1 | 353.0
C-O: [CH3] + [O]CN1CC1 | 342.5
C-N: [CH2]OC + C1C[N]1 | 329.4

## COCN1CC1Oc1ccccc1

C-H: COCN1CC1Oc1[c]cccc1 + [H] | 476.4
C-H: COCN1CC1Oc1cc[c]cc1 + [H] | 475.1
C-H: COCN1CC1Oc1c[c]ccc1 + [H] | 470.3
C-H: COCN1[CH]C1Oc1ccccc1 + [H] | 439.1
C-H: COCN1C[C]1Oc1ccccc1 + [H] | 437.2
C-H: [CH2]OCN1CC1Oc1ccccc1 + [H] | 408.4
C-H: CO[CH]N1CC1Oc1ccccc1 + [H] | 403.5
C-O: COCN1CC1[O] + [c]1ccccc1 | 379.7
C-O: C[O] + [CH2]N1CC1Oc1ccccc1 | 363.8
C-O: [CH3] + [O]CN1CC1Oc1ccccc1 | 348.8
C-N: [CH2]OC + c1ccc(OC2C[N]2)cc1 | 346.2
C-O: COCN1[CH]C1 + [O]c1ccccc1 | 317.9

## CON1CC1OC(F)(F)F

C-F: CON1CC1O[C](F)F + [F] | 535.5
C-H: CON1C[C]1OC(F)(F)F + [H] | 450.0
C-H: CON1[CH]C1OC(F)(F)F + [H] | 440.7
C-O: CON1[CH]C1 + [O]C(F)(F)F | 437.2
C-H: [CH2]ON1CC1OC(F)(F)F + [H] | 410.9
C-O: [CH3] + [O]N1CC1OC(F)(F)F | 289.2
N-O: C[O] + FC(F)(F)OC1C[N]1 | 232.0

## CON1CC1c1cccs1

C-H: CON1CC1c1cc[c]s1 + [H] | 492.4
C-H: CON1CC1c1[c]ccs1 + [H] | 483.7
C-H: CON1CC1c1c[c]cs1 + [H] | 482.7
C-C: CON1[CH]C1 + [c]1cccs1 | 480.5
C-H: CON1[CH]C1c1cccs1 + [H] | 436.7
C-H: [CH2]ON1CC1c1cccs1 + [H] | 407.3
C-H: CON1C[C]1c1cccs1 + [H] | 399.3
C-O: [CH3] + [O]N1CC1c1cccs1 | 280.8
N-O: C[O] + c1csc(C2C[N]2)c1 | 226.4